# Conformers, computed (gas phase, atoms numbered as in the SMILES, hydrogens last, ±0.4 kJ/mol)

## CC(C)(C)NC(=O)c1onnc1C(=O)CCl

conformer,shape,energy above the lowest (kJ/mol)
1,C1-C2-N5-C6 61°; C2-N5-C6-O7 0°; N5-C6-C8-O9 -180°; N11-C12-C13-O14 180°; C12-C13-C15-Cl16 180°; hydrogen bond N5-H···O14 1.82 Å,0.00
2,C1-C2-N5-C6 61°; C2-N5-C6-O7 1°; N5-C6-C8-O9 -26°; N11-C12-C13-O14 -24°; C12-C13-C15-Cl16 -52°,10.65

## N#C[C@H]1C=C[C@@H](c2ccco2)C=C1

conformer,shape,energy above the lowest (kJ/mol)
1,C5-C6-C7-C8 -117°,0.00
2,C5-C6-C7-C8 62°,0.58

## O=C(CC1CCCCC1)c1nccc2ccnnc12

conformer,shape,energy above the lowest (kJ/mol)
1,O1-C2-C3-C4 119°; C2-C3-C4-C5 -63°; O1-C2-C10-N11 120°; C3 on C4 equatorial,0.00
2,O1-C2-C3-C4 -132°; C2-C3-C4-C5 62°; O1-C2-C10-N11 61°; C3 on C4 equatorial,1.49
3,O1-C2-C3-C4 16°; C2-C3-C4-C5 -168°; O1-C2-C10-N11 78°; C3 on C4 equatorial,1.69
4,O1-C2-C3-C4 -8°; C2-C3-C4-C5 -71°; O1-C2-C10-N11 -85°; C3 on C4 equatorial,1.82

## CP(C)c1ccnc(COC2CCCOCCC2)n1

conformer,shape,energy above the lowest (kJ/mol)
1,C1-P2-C4-C5 137°; N7-C8-C9-O10 -174°; C8-C9-O10-C11 -77°; C9-O10-C11-C12 155°,0.00
2,C1-P2-C4-C5 47°; N7-C8-C9-O10 -76°; C8-C9-O10-C11 -69°; C9-O10-C11-C12 155°,0.31
3,C1-P2-C4-C5 25°; N7-C8-C9-O10 177°; C8-C9-O10-C11 -74°; C9-O10-C11-C12 149°,1.29
4,C1-P2-C4-C5 29°; N7-C8-C9-O10 -87°; C8-C9-O10-C11 178°; C9-O10-C11-C12 157°,8.00
5,C1-P2-C4-C5 133°; N7-C8-C9-O10 141°; C8-C9-O10-C11 -88°; C9-O10-C11-C12 69°,9.95

## C#CC[C@H]1CC[C@@H](Cl)CC1

conformer,shape,energy above the lowest (kJ/mol)
1,C2-C3-C4-C5 175°; C3 on C4 equatorial; Cl8 on C7 axial,0.00
2,C2-C3-C4-C5 -62°; C3 on C4 equatorial; Cl8 on C7 axial,1.79
3,C2-C3-C4-C5 65°,25.31
4,C2-C3-C4-C5 -60°,27.12
5,C2-C3-C4-C5 59°,27.46

## FC(F)(F)[C@@H]1CC[C@@H]2CSN[C@H]2[C@H]1/C=C\c1ccccc1

conformer,shape,energy above the lowest (kJ/mol)
1,F1-C2-C5-C6 -176°; C12-C13-C14-C15 -111°; C14-C15-C16-C17 39°; C2 on C5 axial; C9 on C8 equatorial; N11 on C12 equatorial; C14 on C13 axial,0.00
2,F1-C2-C5-C6 -57°; C12-C13-C14-C15 -122°; C14-C15-C16-C17 138°; C2 on C5 axial; C9 on C8 equatorial; N11 on C12 equatorial; C14 on C13 axial,5.51
3,F1-C2-C5-C6 -61°; C12-C13-C14-C15 -110°; C14-C15-C16-C17 45°,13.72
4,F1-C2-C5-C6 61°; C12-C13-C14-C15 176°; C14-C15-C16-C17 -145°; C2 on C5 axial; C9 on C8 equatorial; N11 on C12 equatorial; C14 on C13 axial,19.86
5,F1-C2-C5-C6 -57°; C12-C13-C14-C15 -130°; C14-C15-C16-C17 137°; C2 on C5 axial; C9 on C8 equatorial; N11 on C12 equatorial; C14 on C13 axial,22.22